# Conformers (calculated, isolated molecules, atoms numbered as in the SMILES, hydrogens last, ±0.004 eV)

## N#C[C@@]1(NC(=O)C2CCCCCC2)NCO[C@H]2CCCC[C@H]21

conformer  shape                                                                                 ΔE (eV)
1          C2-C3-N4-C5 62°; C3-N4-C5-O6 13°; N4-C5-C7-C8 -142°; hydrogen bond N14-H···O6 2.19 Å  0.000
2          C2-C3-N4-C5 61°; C3-N4-C5-O6 15°; N4-C5-C7-C8 -145°; hydrogen bond N14-H···O6 2.20 Å  0.002
3          C2-C3-N4-C5 67°; C3-N4-C5-O6 4°; N4-C5-C7-C8 58°; hydrogen bond N14-H···O6 2.19 Å     0.071
4          C2-C3-N4-C5 68°; C3-N4-C5-O6 5°; N4-C5-C7-C8 19°; hydrogen bond N14-H···O6 2.16 Å     0.071
5          C2-C3-N4-C5 64°; C3-N4-C5-O6 9°; N4-C5-C7-C8 104°; hydrogen bond N14-H···O6 2.20 Å    0.100

## C#C[C@@H](O)C(=O)OCO

conformer  shape                                                                                                                                                       ΔE (eV)
1          C2-C3-O4-H12 96°; C2-C3-C5-O6 -107°; C3-C5-O7-C8 -176°; C5-O7-C8-O9 -69°; O7-C8-O9-H15 75°; hydrogen bond O4-H···O6 2.14 Å; hydrogen bond O9-H···O6 2.26 Å  0.000
2          C2-C3-O4-H12 91°; C2-C3-C5-O6 -104°; C3-C5-O7-C8 -179°; C5-O7-C8-O9 67°; O7-C8-O9-H15 -75°; hydrogen bond O4-H···O6 2.16 Å; hydrogen bond O9-H···O6 2.25 Å  0.009
3          C2-C3-O4-H12 63°; C2-C3-C5-O6 91°; C3-C5-O7-C8 179°; C5-O7-C8-O9 -68°; O7-C8-O9-H15 74°; hydrogen bond O9-H···O6 2.25 Å                                     0.070
4          C2-C3-O4-H12 66°; C2-C3-C5-O6 94°; C3-C5-O7-C8 176°; C5-O7-C8-O9 68°; O7-C8-O9-H15 -74°; hydrogen bond O9-H···O6 2.24 Å                                     0.075
5          C2-C3-O4-H12 99°; C2-C3-C5-O6 -108°; C3-C5-O7-C8 -177°; C5-O7-C8-O9 -177°; O7-C8-O9-H15 -70°; hydrogen bond O4-H···O6 2.11 Å                                0.133

## FC[SiH2]Cc1ccc(Cl)cc1

conformer  shape                                                     ΔE (eV)
1          F1-C2-Si3-C4 -53°; C2-Si3-C4-C5 -57°; Si3-C4-C5-C6 90°    0.000
2          F1-C2-Si3-C4 -56°; C2-Si3-C4-C5 179°; Si3-C4-C5-C6 90°    0.049
3          F1-C2-Si3-C4 175°; C2-Si3-C4-C5 55°; Si3-C4-C5-C6 80°     0.062
4          F1-C2-Si3-C4 -180°; C2-Si3-C4-C5 -180°; Si3-C4-C5-C6 89°  0.085
5          F1-C2-Si3-C4 -59°; C2-Si3-C4-C5 78°; Si3-C4-C5-C6 91°     0.089

## OB(O)/C=C(/O)C[C@@H]1CO1

conformer  shape                                                                                       ΔE (eV)
1          H11-O1-B2-O3 -179°; O1-B2-O3-H12 1°; O1-B2-C4-C5 -175°; C4-C5-O6-H14 1°; C4-C5-C7-C8 -89°   0.000
2          H11-O1-B2-O3 0°; O1-B2-O3-H12 2°; O1-B2-C4-C5 -176°; C4-C5-O6-H14 1°; C4-C5-C7-C8 -92°      0.106
3          H11-O1-B2-O3 170°; O1-B2-O3-H12 -2°; O1-B2-C4-C5 -32°; C4-C5-O6-H14 169°; C4-C5-C7-C8 102°  0.217

## OB(O)/C=C(\O)C[C@@H]1CO1

conformer  shape                                                                                                                       ΔE (eV)
1          H11-O1-B2-O3 1°; O1-B2-O3-H12 -179°; O1-B2-C4-C5 1°; C4-C5-O6-H14 0°; C4-C5-C7-C8 117°; hydrogen bond O6-H···O1 1.83 Å      0.000
2          H11-O1-B2-O3 -179°; O1-B2-O3-H12 1°; O1-B2-C4-C5 -178°; C4-C5-O6-H14 1°; C4-C5-C7-C8 -113°; hydrogen bond O6-H···O3 1.84 Å  0.000
3          H11-O1-B2-O3 0°; O1-B2-O3-H12 1°; O1-B2-C4-C5 -179°; C4-C5-O6-H14 0°; C4-C5-C7-C8 116°; hydrogen bond O6-H···O3 1.86 Å      0.143
4          H11-O1-B2-O3 0°; O1-B2-O3-H12 0°; O1-B2-C4-C5 -179°; C4-C5-O6-H14 0°; C4-C5-C7-C8 -112°; hydrogen bond O6-H···O3 1.86 Å     0.144

## CO[C@@H]1CC[C@H](C)C1

conformer  shape              ΔE (eV)
1          C1-O2-C3-C4 -79°   0.000
2          C1-O2-C3-C4 -176°  0.008
3          C1-O2-C3-C4 -71°   0.033
4          C1-O2-C3-C4 53°    0.111
5          C1-O2-C3-C4 68°    0.124